Electron affinities of radicals, computed (isolated molecules, 298.15 K, machine-learned potential, ±1.8 kJ/mol):

radical: anion | electron affinity (kJ/mol)
C=CC([O])CCl: C=CC([O-])CCl | 255